Tautomeric equilibria, calculated (isolated molecules, 298.15 K, ±2 kJ/mol)

tautomer A: tautomer B, ΔH (A to B) (kJ/mol), ΔG (A to B) (kJ/mol)
C=C(O)OCNCN(C)C: CC(=O)OCNCN(C)C, -111, -118
S=C1COC=C1Cc1ccccc1: Sc1cocc1Cc1ccccc1, -15, -16
C#CC1=C(O)NC1c1ccc(C(F)(F)F)cc1: C#CC1C(=O)NC1c1ccc(C(F)(F)F)cc1, -98, -98
C#CC1C(O)=NC1c1ccc(C(F)(F)F)cc1: C#CC1C(=O)NC1c1ccc(C(F)(F)F)cc1, -63, -63
O=C(CO[N+](=O)[O-])OC=CO: O=CCOC(=O)CO[N+](=O)[O-], -31, -30
O=[N+]([O-])OC=C(O)OC=CO: O=CCOC(=O)CO[N+](=O)[O-], -144, -141
O=CCOC(O)=CO[N+](=O)[O-]: O=CCOC(=O)CO[N+](=O)[O-], -107, -107